Geometry, calculated (isolated molecules, Å, at the energy minimum)

32
C7H12N6O6S
O 1.33 -1.32 -3.40
H 3.97 -1.29 2.00
H 2.59 0.43 3.17
O -0.33 -3.56 -3.52
S -0.93 -3.45 -2.22
C -2.75 2.94 1.75
H -3.56 2.24 1.59
H -2.86 3.67 -0.12
N 0.90 -0.07 -1.50
H 3.19 1.67 2.04
O -2.20 1.28 -0.25
O -0.79 -4.46 -1.24
C 2.98 0.61 2.16
N -2.83 4.00 0.83
H 5.00 0.03 2.56
N 0.07 -0.27 -0.46
C -0.07 0.68 0.57
H -2.75 -2.51 -3.11
C -1.38 1.40 0.62
H -3.04 -3.19 -1.59
O -1.50 2.16 1.70
C 4.20 -0.24 1.87
H 0.99 -2.14 -3.79
N -2.52 -3.24 -2.46
C 0.68 -1.14 -2.25
N 0.86 0.96 1.40
C -0.28 -1.95 -1.63
H -2.75 3.31 2.77
N -0.67 -1.37 -0.49
H 4.54 -0.07 0.86
H -2.09 4.68 0.94
O 1.98 0.22 1.21
SMILES: CCO/N=C(/C(=O)OCN)n1nc(O)c(S(N)(=O)=O)n1

36
C11H17N5O3
H 0.93 -0.59 -2.87
O 0.63 2.11 -3.71
N -0.34 0.95 3.20
H -0.70 0.51 0.85
H -0.62 -1.06 0.32
H 1.86 1.40 -1.63
N -0.80 -0.11 0.05
H -0.35 4.26 3.99
C 1.00 1.43 -0.98
C 1.12 2.55 1.41
C 0.02 0.27 -1.03
H -2.05 1.07 -2.88
H 0.43 -4.43 -1.17
H 0.77 -4.90 -2.84
H 1.10 -0.18 4.04
H -1.88 -3.75 -1.83
H -1.60 -5.45 -2.22
H 1.89 3.51 3.16
H 1.16 -0.06 2.42
O 0.62 -2.93 -2.56
H -1.17 0.69 3.71
C -1.30 -4.43 -2.46
N -0.29 1.57 -1.65
C 0.17 -4.24 -2.21
C 1.13 2.11 0.28
H -1.14 3.39 2.59
C 0.24 2.13 3.74
O -1.44 1.29 -3.60
H 0.65 2.08 4.74
N 0.14 -2.03 -1.62
N 0.53 -0.18 3.20
C 1.02 3.00 2.77
C -0.33 3.44 3.29
C 0.41 -0.83 -1.95
C -0.28 1.69 -3.05
H -1.54 -4.23 -3.50
SMILES: CCO/N=C/[C@@]1(N)[C@H](C#C[C@H]2C[C@H]2NN)N1C(=O)O